**Computed bonds broken and formed (isolated molecules, 298.15 K, bond dissociation enthalpies in kJ/mol, ±1.9 kJ/mol)**

NCC(O)CC1CC1 + [H][H] → C1CC1 + CC(O)CN: ΔH -33.0 kJ/mol
  broken: C-C in NCC(O)CC1CC1 415.9, H-H in [H][H] 435.4
  formed: C-H in C1CC1 454.7, C-H in CC(O)CN 429.6